Calculated isomers (gas phase, 298.15 K, machine-learned potential, ±1.4 kJ/mol):

C6H14N2O2

isomer: relative enthalpy (kJ/mol)
- CC(C)C[C@@H](N)C[N+](=O)[O-]: 276.5
- COC(=O)C[C@@H](N)CCN: 27.5
- CN(C)C[C@@H](N)CC(=O)O: 20.0
- CC(=O)OC[C@@H](N)CCN: 18.6
- CC(=O)NC[C@@H](N)CCO: 0.0

C13H19ClN4O5

- COC(=O)[C@@]12CCCC[C@@]1(O)CO[C@@H]([C@H](O)n1nnnc1Cl)C2: 15.5
- COC(=O)[C@@]12CCCC[C@@]1(O)CO[C@@H]([C@@H](O)n1nnnc1Cl)C2: 10.2
- COC(=O)[C@@]12CCCC[C@@]1(O)CO[C@H]([C@@H](O)n1nnnc1Cl)C2: 3.8
- COC(=O)[C@@]12CCCC[C@@]1(O)CO[C@H]([C@H](O)n1nnnc1Cl)C2: 0.0

C12H22N3O4P

- CC(=O)N[C@@]1(N(/C=N\O)P(C)C)CCCC[C@H]1C(=O)O: 13.2
- CC(=O)N[C@@]1(N(/C=N\O)P(C)C)CCCC[C@@H]1C(=O)O: 10.0
- CC(=O)N[C@@]1(N(/C=N/O)P(C)C)CCCC[C@@H]1C(=O)O: 8.8
- CC(=O)N[C@@]1(N(/C=N/O)P(C)C)CCCC[C@H]1C(=O)O: 0.0